# Calculated isomers of C7H7ClO (isolated molecules, 298.15 K, from a machine-learned potential, ±0.4 kcal/mol)

| isomer | ΔH relative to the lowest isomer listed (kcal/mol) |
| --- | --- |
| Oc1cccc(CCl)c1 | 0.0 |
| OCc1ccc(Cl)cc1 | 5.5 |
| COc1ccc(Cl)cc1 | 11.2 |
| O=C[C@@H]1C=C[C@H](Cl)C=C1 | 28.1 |
| Cl/C=C\Cc1ccco1 | 30.0 |
| Clc1ccc(C2CC2)o1 | 38.2 |
| CC#CC(=C=O)CCCl | 56.7 |
| C#CCC(=O)/C=C/CCl | 57.4 |